## Bonds broken and formed, calculated (gas phase, 298.15 K, bond dissociation enthalpies in kcal/mol, ±0.5 kcal/mol)

C#CCON=O + CCl -> C + C#CC(Cl)ON=O
Broken: H-C in C#CCON=O 86.3, C-Cl in CCl 83.6
Formed: H-C in C 104.7, C-Cl in C#CC(Cl)ON=O 68.0
ΔH = 169.9 - 172.7 = -2.8 kcal/mol

CSCOC(=O)C(O)C=O + C -> CC + O=CC(O)C(=O)OCS
Broken: C-S in CSCOC(=O)C(O)C=O 74.2, C-H in C 104.7
Formed: C-C in CC 90.0, S-H in O=CC(O)C(=O)OCS 87.7
ΔH = 178.9 - 177.7 = 1.2 kcal/mol